# Bonds broken and formed, computed (isolated molecules, 298.15 K, bond dissociation enthalpies in kcal/mol, ±0.6 kcal/mol)

CC(=O)OCC(O)CC(N)=O + ClCl → Cl + CC(=O)OC(Cl)C(O)CC(N)=O: ΔH -25.7 kcal/mol
  broken: H-C in CC(=O)OCC(O)CC(N)=O 101.6, Cl-Cl in ClCl 57.8
  formed: H-Cl in Cl 103.0, C-Cl in CC(=O)OC(Cl)C(O)CC(N)=O 82.1